**Conformers (computed, gas phase, atoms numbered as in the SMILES, hydrogens last, ±0.4 kJ/mol)**

C[C@H](CNc1ccc[nH]1)[C@@H]1CC[C@@H](C(F)(F)F)C1:

conformer	shape	relative energy (kJ/mol)
1	C1-C2-C3-N4 -68°; C2-C3-N4-C5 -175°; C3-N4-C5-C6 -10°; C1-C2-C10-C11 -63°; C12-C13-C14-F15 -58°	0.0
2	C1-C2-C3-N4 -66°; C2-C3-N4-C5 -176°; C3-N4-C5-C6 -7°; C1-C2-C10-C11 -61°; C12-C13-C14-F15 63°	0.1
3	C1-C2-C3-N4 179°; C2-C3-N4-C5 -69°; C3-N4-C5-C6 -19°; C1-C2-C10-C11 -49°; C12-C13-C14-F15 -58°	0.9
4	C1-C2-C3-N4 60°; C2-C3-N4-C5 172°; C3-N4-C5-C6 12°; C1-C2-C10-C11 -60°; C12-C13-C14-F15 63°	1.6
5	C1-C2-C3-N4 61°; C2-C3-N4-C5 71°; C3-N4-C5-C6 8°; C1-C2-C10-C11 -58°; C12-C13-C14-F15 -57°	2.6

C=C[P@H]Cc1ccccc1:

conformer	shape	relative energy (kJ/mol)
1	C1-C2-P3-C4 -128°; C2-P3-C4-C5 -48°; P3-C4-C5-C6 -81°	0.0
2	C1-C2-P3-C4 103°; C2-P3-C4-C5 -57°; P3-C4-C5-C6 -84°	2.5
3	C1-C2-P3-C4 -124°; C2-P3-C4-C5 75°; P3-C4-C5-C6 77°	2.8
4	C1-C2-P3-C4 -127°; C2-P3-C4-C5 -165°; P3-C4-C5-C6 -74°	3.5
5	C1-C2-P3-C4 111°; C2-P3-C4-C5 69°; P3-C4-C5-C6 -102°	4.0

C[C@H](c1cc[nH]n1)[C@H]1CCC[C@H]2[C@H]3CNCC[C@@H]3[C@@H]21:

conformer	shape	relative energy (kJ/mol)
1	C1-C2-C3-C4 -64°; C1-C2-C8-C9 -173°	0.0
2	C1-C2-C3-C4 175°; C1-C2-C8-C9 -69°	1.8
3	C1-C2-C3-C4 -39°; C1-C2-C8-C9 62°	2.2
4	C1-C2-C3-C4 -62°; C1-C2-C8-C9 -176°	2.5
5	C1-C2-C3-C4 -42°; C1-C2-C8-C9 67°	3.3